# Reaction thermochemistry (computed, gas phase, 298.15 K, machine-learned potential, ±2 kJ/mol)

{"reaction": "CCC(O)C(N)=O + ClCl = NC(=O)C(O)CCCl + Cl", "reaction_enthalpy_kj_per_mol": -122.0}
{"reaction": "CCC(O)C(N)=O + C = CCC + NC(=O)CO", "reaction_enthalpy_kj_per_mol": 27.8}
{"reaction": "CCC(O)C(N)=O + O = CCC(O)C(=O)O + N", "reaction_enthalpy_kj_per_mol": 8.1}
{"reaction": "CCC(O)C(N)=O = CCC(=O)C(N)=O + [H][H]", "reaction_enthalpy_kj_per_mol": 67.4}
{"reaction": "CCC(O)C(N)=O + ClCl = CCC(O)(Cl)C(N)=O + Cl", "reaction_enthalpy_kj_per_mol": -141.9}
{"reaction": "CCC(O)C(N)=O = CC=CC(N)=O + O", "reaction_enthalpy_kj_per_mol": 40.6}
{"reaction": "CC(N)([SiH3])C#N + C = CC#N + CC(N)[SiH3]", "reaction_enthalpy_kj_per_mol": 14.7}
{"reaction": "CC(N)([SiH3])C#N + ClCl = N#CC(N)([SiH3])CCl + Cl", "reaction_enthalpy_kj_per_mol": -113.6}
{"reaction": "CC(N)([SiH3])C#N + O = CC(N)([SiH3])C(N)=O", "reaction_enthalpy_kj_per_mol": -85.8}
{"reaction": "C#CCC(N)CC(N)=O + O = C#CCC(N)CC(=O)O + N", "reaction_enthalpy_kj_per_mol": 7.5}
{"reaction": "C#CCC(N)CC(N)=O + C = C#CCCN + CCC(N)=O", "reaction_enthalpy_kj_per_mol": 34.0}
{"reaction": "C#CCC(N)CC(N)=O + C = C#CC + CC(N)CC(N)=O", "reaction_enthalpy_kj_per_mol": 12.4}
{"reaction": "C#CCC(N)CC(N)=O + [H][H] = C=CCC(N)CC(N)=O", "reaction_enthalpy_kj_per_mol": -167.0}
{"reaction": "C#CCC(N)CC(N)=O + ClCl = C#CC(Cl)C(N)CC(N)=O + Cl", "reaction_enthalpy_kj_per_mol": -113.1}
{"reaction": "C#CCC(N)CC(N)=O + ClCl = C#CCC(N)(Cl)CC(N)=O + Cl", "reaction_enthalpy_kj_per_mol": -143.0}
{"reaction": "C#CC=CCOC + Br = C#CC(Br)CCOC", "reaction_enthalpy_kj_per_mol": -57.9}
{"reaction": "C#CC=CCOC + ClCl = C#CC=CCOCCl + Cl", "reaction_enthalpy_kj_per_mol": -133.7}
{"reaction": "C#CC=CCOC + O = C#CC(O)CCOC", "reaction_enthalpy_kj_per_mol": -35.3}
{"reaction": "C#CC=CCOC + [H][H] = C=CC=CCOC", "reaction_enthalpy_kj_per_mol": -176.3}
{"reaction": "C#CC=CCOC + C=CC=C = C#CC1CC=CCC1COC", "reaction_enthalpy_kj_per_mol": -162.6}
{"reaction": "C#CC=CCOC + [H][H] = C#CCCCOC", "reaction_enthalpy_kj_per_mol": -118.2}
{"reaction": "C#CC=CCOC + ClCl = C#CC=CC(Cl)OC + Cl", "reaction_enthalpy_kj_per_mol": -139.9}
{"reaction": "C#CC=CCOC + C = C#CC + C=CCOC", "reaction_enthalpy_kj_per_mol": 24.8}